**Computed electron affinities of radicals (gas phase, 298.15 K, ±2 kJ/mol)**

radical	anion	electron affinity (kJ/mol)
CC(=O)COCC[NH]	CC(=O)COCC[NH-]	118
C1[N]CC2CSCC2N1	C1[N-]CC2CSCC2N1	129
C1[N]C2CSCC2CN1	C1[N-]C2CSCC2CN1	136
NC(=O)[C]1CCC(c2ccccc2)C1	NC(=O)[C-]1CCC(c2ccccc2)C1	138
CC(=O)[CH]OCCN	CC(=O)[CH-]OCCN	160
[CH2]C(=O)COCCN	[CH2-]C(=O)COCCN	210
O=C[CH]c1ccc(F)cc1	O=C[CH-]c1ccc(F)cc1	214
COC(=O)C=CC=C[NH]	COC(=O)C=CC=C[NH-]	218
C=CCOC(=O)[C](O)C(=O)O	C=CCOC(=O)[C-](O)C(=O)O	261
O=C([N]CCO)NCc1ccccc1	O=C([N-]CCO)NCc1ccccc1	282
[CH2]S(=O)(=O)C(=Cc1ccccc1)C1CC(Cl)(S(C)(=O)=O)S1	[CH2-]S(=O)(=O)C(=Cc1ccccc1)C1CC(Cl)(S(C)(=O)=O)S1	284
O=C([N]Cc1ccccc1)NCCO	O=C([N-]Cc1ccccc1)NCCO	288
[NH]C(=O)C1CCC(c2ccccc2)C1	[NH-]C(=O)C1CCC(c2ccccc2)C1	295
[CH2]S(=O)(=O)C1(Cl)CC(C(=Cc2ccccc2)S(C)(=O)=O)S1	[CH2-]S(=O)(=O)C1(Cl)CC(C(=Cc2ccccc2)S(C)(=O)=O)S1	296
C=CC1=Nc2ccccc2[N]1	C=Cc1nc2ccccc2[n-]1	299
CP(C)BCB([O])O	CP(C)BCB([O-])O	321
C=CCOC(=O)C(O)C([O])=O	C=CCOC(=O)C(O)C(=O)[O-]	410